Conformers, calculated (isolated molecules, atoms numbered as in the SMILES, hydrogens last, ±0.1 kcal/mol)

COC(=O)C1(C(=O)O)CC1

conformer: shape | ΔE (kcal/mol)
1: C1-O2-C3-O4 0°; O2-C3-C5-C6 -179°; C3-C5-C6-O7 -180°; C5-C6-O8-H14 -1°; hydrogen bond O8-H···O4 1.72 Å | 0.00
2: C1-O2-C3-O4 0°; O2-C3-C5-C6 -1°; C3-C5-C6-O7 180°; C5-C6-O8-H14 1° | 3.36
3: C1-O2-C3-O4 -3°; O2-C3-C5-C6 -36°; C3-C5-C6-O7 -23°; C5-C6-O8-H14 175° | 4.72
4: C1-O2-C3-O4 -2°; O2-C3-C5-C6 153°; C3-C5-C6-O7 -28°; C5-C6-O8-H14 175° | 6.37

18
COC(=O)C1(C(=O)O)CC1 conformer 1, 0.00 kcal/mol
C -1.2354 0.8652 -2.3998
O -0.3420 0.2212 -1.4775
C -0.6085 0.4451 -0.1929
O -1.5391 1.1418 0.1670
C 0.3342 -0.2334 0.7244
C 0.1604 -0.0940 2.2155
O 0.9198 -0.6363 2.9745
O -0.8586 0.6433 2.6470
C 1.7853 -0.3812 0.2680
C 0.9195 -1.5737 0.2807
H -2.2525 0.5224 -2.2351
H -1.1920 1.9426 -2.2711
H -0.8850 0.5788 -3.3838
H -1.3396 0.9963 1.8719
H 2.0243 0.0681 -0.6821
H 2.5027 -0.2756 1.0660
H 0.5571 -1.9539 -0.6603
H 1.0498 -2.2767 1.0877

18
COC(=O)C1(C(=O)O)CC1 conformer 2, 3.36 kcal/mol
C 1.9374 2.0758 0.5008
O 0.9288 1.2971 -0.1641
C 0.4830 0.2279 0.5332
O 0.9030 -0.0412 1.6277
C -0.5534 -0.5655 -0.1782
C -1.1228 -0.2508 -1.5365
O -1.9595 -0.9609 -2.0270
O -0.6830 0.8329 -2.1814
C -0.4951 -2.0634 0.1357
C -1.5484 -1.2501 0.7622
H 1.5480 2.4639 1.4366
H 2.1773 2.8804 -0.1836
H 2.8087 1.4593 0.6968
H -0.0101 1.2741 -1.6430
H -0.7722 -2.6958 -0.6921
H 0.3403 -2.3652 0.7468
H -1.4355 -0.9932 1.8033
H -2.5466 -1.3253 0.3628

18
COC(=O)C1(C(=O)O)CC1 conformer 3, 4.72 kcal/mol
C -2.3899 -1.5516 0.9652
O -1.0431 -1.1198 0.7395
C -0.9345 -0.0006 0.0250
O -1.8713 0.5867 -0.4573
C 0.4909 0.3888 -0.1935
C 1.4641 0.1336 0.8990
O 1.1913 0.0061 2.0619
O 2.7415 0.1308 0.4514
C 0.7187 1.6490 -1.0078
C 0.9354 0.3290 -1.6474
H -2.9481 -0.7782 1.4849
H -2.8786 -1.7729 0.0202
H -2.3077 -2.4422 1.5763
H 3.2917 0.0406 1.2390
H -0.1799 2.1931 -1.2512
H 1.5883 2.2284 -0.7420
H 1.9459 -0.0009 -1.8229
H 0.1853 -0.0198 -2.3402

18
COC(=O)C1(C(=O)O)CC1 conformer 4, 6.37 kcal/mol
C 2.5084 1.6304 -0.1414
O 1.1599 1.2169 0.1091
C 0.8330 0.0448 -0.4654
O 1.5857 -0.5908 -1.1520
C -0.5367 -0.3991 -0.0730
C -1.2238 -1.2731 -1.0623
O -1.0376 -1.2588 -2.2473
O -2.1622 -2.0586 -0.4830
C -1.4430 0.5178 0.7328
C -0.7611 -0.6090 1.4160
H 2.6312 2.5626 0.3974
H 3.2057 0.8792 0.2203
H 2.6645 1.7761 -1.2065
H -2.5927 -2.5252 -1.2100
H -1.0762 1.5174 0.8940
H -2.4984 0.4174 0.5335
H 0.0834 -0.3738 2.0447
H -1.3400 -1.4741 1.6929

COC(=O)[C@]1(C(=O)O)CC[C@@H](C(=O)Nc2ccccc2NN)N1

1: C1-O2-C3-O4 -1°; O2-C3-C5-C6 -66°; C3-C5-C6-O7 142°; C5-C6-O8-H27 -176°; C10-C11-C12-O13 -72°; hydrogen bond N14-H···O7 2.25 Å; hydrogen bond N14-H···N23 2.11 Å; hydrogen bond N21-H···O13 1.84 Å | 0.00
2: C1-O2-C3-O4 7°; O2-C3-C5-C6 79°; C3-C5-C6-O7 -18°; C5-C6-O8-H27 -5°; C10-C11-C12-O13 87°; hydrogen bond O8-H···O13 1.84 Å; hydrogen bond N23-H···O4 2.20 Å | 1.62
3: C1-O2-C3-O4 5°; O2-C3-C5-C6 67°; C3-C5-C6-O7 16°; C5-C6-O8-H27 -172°; C10-C11-C12-O13 -88°; hydrogen bond N23-H···O4 2.18 Å | 1.90
4: C1-O2-C3-O4 5°; O2-C3-C5-C6 68°; C3-C5-C6-O7 20°; C5-C6-O8-H27 -172°; C10-C11-C12-O13 -58°; hydrogen bond N14-H···N23 2.08 Å; hydrogen bond N23-H···O4 2.18 Å | 4.74
5: C1-O2-C3-O4 1°; O2-C3-C5-C6 -40°; C3-C5-C6-O7 -70°; C5-C6-O8-H27 -179°; C10-C11-C12-O13 93°; hydrogen bond N23-H···O13 2.18 Å | 5.56

COC(=O)[C@]1(C(=O)O)CCC[C@H]2CCC[C@@H](C(N)=O)[C@H]21

1: C1-O2-C3-O4 4°; O2-C3-C5-C6 28°; C3-C5-C6-O7 -132°; C5-C6-O8-H24 -2°; C15-C16-C17-N18 -118°; hydrogen bond O8-H···O19 1.67 Å | 0.00
2: C1-O2-C3-O4 2°; O2-C3-C5-C6 64°; C3-C5-C6-O7 -139°; C5-C6-O8-H24 178°; C15-C16-C17-N18 -142°; hydrogen bond N18-H···O7 2.04 Å | 0.45
3: C1-O2-C3-O4 -1°; O2-C3-C5-C6 -106°; C3-C5-C6-O7 -137°; C5-C6-O8-H24 179°; C15-C16-C17-N18 -141°; hydrogen bond N18-H···O7 2.03 Å | 1.74
4: C1-O2-C3-O4 -6°; O2-C3-C5-C6 -162°; C3-C5-C6-O7 159°; C5-C6-O8-H24 13°; C15-C16-C17-N18 -11°; hydrogen bond O8-H···O4 1.63 Å | 5.84

COC(=O)[C@]1(C(=O)O)CN1

1: C1-O2-C3-O4 -1°; O2-C3-C5-C6 -171°; C3-C5-C6-O7 168°; C5-C6-O8-H14 5°; hydrogen bond O8-H···O4 1.72 Å; hydrogen bond N10-H···O7 2.23 Å | 0.00
2: C1-O2-C3-O4 -1°; O2-C3-C5-C6 -48°; C3-C5-C6-O7 153°; C5-C6-O8-H14 -178°; hydrogen bond N10-H···O7 2.30 Å | 3.44
3: C1-O2-C3-O4 1°; O2-C3-C5-C6 -172°; C3-C5-C6-O7 180°; C5-C6-O8-H14 -2°; hydrogen bond O8-H···O4 1.75 Å | 3.77
4: C1-O2-C3-O4 3°; O2-C3-C5-C6 35°; C3-C5-C6-O7 31°; C5-C6-O8-H14 -174°; hydrogen bond N10-H···O4 2.26 Å | 3.85
5: C1-O2-C3-O4 -4°; O2-C3-C5-C6 151°; C3-C5-C6-O7 147°; C5-C6-O8-H14 -179°; hydrogen bond N10-H···O7 2.27 Å | 4.04

17
COC(=O)[C@]1(C(=O)O)CN1 conformer 1, 0.00 kcal/mol
C -0.9926 -2.4599 0.9811
O -0.0525 -1.4480 0.5842
C -0.5908 -0.2941 0.2386
O -1.7912 -0.0887 0.2315
C 0.4149 0.7210 -0.1842
C -0.0226 2.1494 -0.4225
O 0.8035 3.0143 -0.5587
O -1.3242 2.3887 -0.4834
C 1.5623 0.2753 -1.0440
N 1.7736 0.5694 0.3551
H -1.5842 -2.1085 1.8210
H -1.6500 -2.7049 0.1519
H -0.3881 -3.3127 1.2630
H -1.8015 1.5584 -0.2754
H 1.8925 0.9945 -1.7799
H 1.6124 -0.7713 -1.3042
H 2.1387 1.5173 0.4259

17
COC(=O)[C@]1(C(=O)O)CN1 conformer 2, 3.44 kcal/mol
C -2.6036 1.1437 -0.1241
O -1.2010 0.9410 0.0902
C -0.7971 -0.3224 -0.0559
O -1.5191 -1.2449 -0.3252
C 0.6735 -0.4424 0.2165
C 1.6199 0.5216 -0.4142
O 2.6875 0.8126 0.0612
O 1.1783 0.9827 -1.5913
C 1.2437 -1.7828 0.5057
N 0.9850 -0.8450 1.5919
H -2.8706 0.8566 -1.1375
H -2.7702 2.2024 0.0331
H -3.1794 0.5515 0.5815
H 1.8641 1.5700 -1.9342
H 0.5685 -2.6231 0.4540
H 2.2689 -1.9461 0.2050
H 1.8517 -0.3753 1.8434

17
COC(=O)[C@]1(C(=O)O)CN1 conformer 3, 3.77 kcal/mol
C -1.4612 -2.2300 0.5274
O -0.7190 -1.0171 0.7401
C -0.3342 -0.3942 -0.3718
O -0.5998 -0.8079 -1.4818
C 0.4391 0.8484 -0.0993
C 0.8006 1.7813 -1.2411
O 1.4197 2.7846 -1.0331
O 0.4228 1.4165 -2.4659
C 1.4228 0.8053 1.0333
N 0.1918 1.5477 1.1783
H -1.6945 -2.5990 1.5184
H -2.3671 -2.0174 -0.0317
H -0.8555 -2.9448 -0.0214
H -0.0267 0.5522 -2.4168
H 2.3015 1.4190 0.9046
H 1.5305 -0.1359 1.5530
H -0.4707 0.9911 1.7080

17
COC(=O)[C@]1(C(=O)O)CN1 conformer 4, 3.85 kcal/mol
C 1.2918 -0.3298 -2.5197
O 1.0155 -0.2834 -1.1128
C -0.2011 0.1436 -0.8002
O -1.0589 0.4296 -1.5999
C -0.4337 0.1732 0.6780
C 0.7173 0.5419 1.5598
O 1.6020 1.2871 1.2399
O 0.6234 -0.0163 2.7789
C -1.5596 -0.6810 1.1500
N -1.7080 0.7649 1.1090
H 1.1310 0.6487 -2.9623
H 2.3314 -0.6229 -2.5980
H 0.6461 -1.0567 -3.0046
H 1.3519 0.3489 3.2967
H -1.4923 -1.1088 2.1376
H -2.0584 -1.2673 0.3905
H -2.1984 1.0282 0.2571

COC(=O)C1(C(=O)OC)Cc2nncnc21

1: C1-O2-C3-O4 0°; O2-C3-C5-C6 165°; C3-C5-C6-O7 113°; C5-C6-O8-C9 178° | 0.00
2: C1-O2-C3-O4 1°; O2-C3-C5-C6 54°; C3-C5-C6-O7 -139°; C5-C6-O8-C9 178° | 0.22
3: C1-O2-C3-O4 0°; O2-C3-C5-C6 -40°; C3-C5-C6-O7 -67°; C5-C6-O8-C9 -179° | 0.33
4: C1-O2-C3-O4 -1°; O2-C3-C5-C6 13°; C3-C5-C6-O7 91°; C5-C6-O8-C9 178° | 0.47

COC(=O)[C@]1(C(=O)Oc2ccc3sncc3c2)CCCO1

1: C1-O2-C3-O4 -1°; O2-C3-C5-C6 -150°; C3-C5-C6-O7 -121°; C5-C6-O8-C9 -179°; C6-O8-C9-C10 64° | 0.00
2: C1-O2-C3-O4 1°; O2-C3-C5-C6 43°; C3-C5-C6-O7 -126°; C5-C6-O8-C9 176°; C6-O8-C9-C10 -115° | 0.13
3: C1-O2-C3-O4 1°; O2-C3-C5-C6 42°; C3-C5-C6-O7 -128°; C5-C6-O8-C9 177°; C6-O8-C9-C10 -125° | 0.37
4: C1-O2-C3-O4 -1°; O2-C3-C5-C6 -141°; C3-C5-C6-O7 -127°; C5-C6-O8-C9 -179°; C6-O8-C9-C10 65° | 0.59
5: C1-O2-C3-O4 1°; O2-C3-C5-C6 42°; C3-C5-C6-O7 -129°; C5-C6-O8-C9 177°; C6-O8-C9-C10 130° | 0.72